## Reaction enthalpies from bond strengths (calculated, isolated molecules, 298.15 K, bond dissociation enthalpies in kJ/mol, machine-learned potential, ±2 kJ/mol)

CC(=O)CC=CC(=O)O + methane (C) → methanol (CO) + CC(=O)CC=CC=O; broken O-C in CC(=O)CC=CC(=O)O 455.7, C-H in methane (C) 438.0; formed O-C in methanol (CO) 384.1, C-H in CC(=O)CC=CC=O 379.5; ΔH 893.7 - 763.6 = 130.1 kJ/mol